**Geometry and vibrations of CC(=O)[C@]12CNCC[C@H]1CSO2, C8H13NO2S, calculated (gas phase, Å, at the energy minimum)**

25
CC(=O)[C@]12CNCC[C@H]1CSO2
H -1.495 1.443 -1.252
H -2.042 1.141 1.737
H 0.221 0.268 2.161
H -2.222 2.614 0.796
O 0.657 -2.307 1.022
C -1.819 0.853 -0.390
H 3.181 -0.560 0.398
H -2.869 0.599 -0.547
S 0.562 -0.257 -2.458
C 0.448 -0.133 0.078
C 1.217 -1.412 0.427
C -1.654 1.688 0.873
H -1.766 -0.900 -2.314
H 3.122 -2.344 0.507
C -0.996 -0.431 -0.329
H -0.694 -2.151 -1.635
N -0.261 2.018 1.155
O 1.034 0.532 -1.041
C 0.545 0.822 1.277
H -1.425 -1.137 0.382
H 0.107 2.587 0.402
C -0.882 -1.082 -1.707
H 1.588 1.105 1.420
H 2.770 -1.495 -1.024
C 2.672 -1.463 0.061

Frequencies (harmonic, cm-1): 45, 104, 127, 151, 158, 172, 257, 274, 306, 360, 376, 408, 481, 509, 557, 597, 603, 636, 698, 756, 771, 809, 842, 882, 911, 939, 974, 988, 1007, 1030, 1047, 1063, 1075, 1131, 1144, 1181, 1196, 1240, 1246, 1270, 1279, 1311, 1339, 1360, 1375, 1392, 1397, 1401, 1466, 1478, 1480, 1486, 1496, 1499, 1509, 1764, 3026, 3030, 3042, 3048, 3072, 3074, 3092, 3098, 3100, 3121, 3133, 3165, 3512
Zero-point energy: 131.3 kcal/mol
Entropy at 298.15 K (vibrations below 60 cm^-1 counted as 60): 436.5 J/(mol K)
Rotational constants (GHz): 1.108, 0.850, 0.667